Computed positions (pm), relaxed molecules. Atoms in no particular order

atom x y z
N1 -247.3 358.6 -32.4
C2 291.0 -32.6 -227.5
H3 8.0 319.5 29.4
H4 361.1 15.6 -294.1
H5 79.2 -104.8 210.3
H6 106.4 110.6 113.3
C7 -215.9 12.2 91.9
H8 -195.3 442.3 -11.9
H9 117.7 31.4 -336.9
C10 -192.2 242.2 21.2
C11 -79.4 3.4 117.8
H12 -82.0 -242.3 -8.5
C13 -15.7 -126.7 161.0
C14 246.8 -166.4 -32.2
H15 443.3 -111.8 -98.5
H16 -42.1 -78.1 -184.2
C17 -55.3 233.5 47.1
C18 -271.9 129.8 44.2
C19 -99.6 -197.8 258.2
C20 -0.1 115.6 94.8
C21 12.7 -220.6 41.0
C22 64.2 -86.3 -165.9
C23 337.1 -104.2 -117.5
H24 -378.3 134.9 24.9
H25 -279.9 -73.1 110.4
H26 52.6 -314.6 79.2
H27 -345.4 370.9 -12.9
C28 109.4 -158.1 -55.4
H29 283.2 -222.6 52.9
C30 154.3 -24.0 -251.7
N31 -166.9 -256.7 331.6

Bonds of each atom but hydrogen, with their lengths:
N1: H8 100.6, C10 139.5, H27 100.8
C2: H4 108.0, C23 139.1, C30 139.1
C7: C11 139.2, C18 138.7, H25 108.2
C10: N1 139.5, C17 139.6, C18 139.7
C11: C7 139.2, C13 151.2, C20 139.3
C13: H5 109.2, C11 151.2, C19 146.8, C21 155.0
C14: C23 138.9, C28 139.6, H29 108.3
C17: H3 108.2, C10 139.6, C20 138.6
C18: C7 138.7, C10 139.7, H24 108.3
C19: C13 146.8, N31 115.7
C20: H6 108.2, C11 139.3, C17 138.6
C21: H12 109.0, C13 155.0, H26 109.0, C28 150.2
C22: H16 108.2, C28 139.3, C30 139.1
C23: C2 139.1, C14 138.9, H15 108.2
C28: C14 139.6, C21 150.2, C22 139.3
C30: C2 139.1, H9 108.0, C22 139.1
N31: C19 115.7

Triple bond: C19#N31
Aromatic bonds: C2:C23, C2:C30, C7:C11, C7:C18, C10:C17, C10:C18, C11:C20, C14:C23, C14:C28, C17:C20, C22:C28, C22:C30

SMILES: N#C[C@@H](Cc1ccccc1)c1ccc(N)cc1

Atoms in the order of the SMILES: N31, C19, C13, C21, C28, C14, C23, C2, C30, C22, C11, C7, C18, C10, N1, C17, C20

atom x y z
H1 -212.6 313.6 80.0
H2 0.8 28.9 163.2
C3 241.6 -28.4 57.3
H4 68.2 133.9 -69.1
H5 -28.2 92.9 -209.8
C6 -53.9 -46.9 106.4
C7 38.4 -165.2 79.6
H8 -138.0 -78.4 168.4
H9 76.4 -205.9 173.2
H10 216.2 -212.8 -33.7
C11 155.1 -125.2 -11.7
O12 -319.0 121.9 -37.1
H13 -165.0 -63.3 -76.2
C14 -202.8 127.1 -1.3
C15 -105.8 12.7 -24.7
H16 -56.2 241.0 91.7
H17 48.1 -142.9 -195.6
H18 186.2 -34.3 -205.8
C19 10.4 53.7 -115.7
N20 306.0 50.7 111.9
N21 -151.8 235.8 62.5
C22 102.7 -64.6 -142.5
H23 -17.1 -244.6 29.3

Bonds of each atom but hydrogen, with their lengths:
C3: C11 147.0, N20 115.7
C6: H2 109.4, C7 152.4, H8 109.1, C15 153.1
C7: C6 152.4, H9 108.9, C11 153.5, H23 109.2
C11: C3 147.0, C7 153.5, H10 109.0, C22 153.4
O12: C14 121.7
C14: O12 121.7, C15 151.8, N21 136.0
C15: C6 153.1, H13 109.2, C14 151.8, C19 153.2
C19: H4 109.3, H5 109.0, C15 153.2, C22 152.4
N20: C3 115.7
N21: H1 100.3, C14 136.0, H16 100.1
C22: C11 153.4, H17 109.2, H18 109.1, C19 152.4

Double bond: O12=C14
Triple bond: C3#N20

SMILES: N#C[C@H]1CC[C@@H](C(N)=O)CC1

Atoms in the order of the SMILES: N20, C3, C11, C7, C6, C15, C14, N21, O12, C19, C22